Distorted molecules, calculated forces (nN, ±0.014) and positions (pm). Atoms in the order of the SMILES, hydrogens last

FC(F)(F)O[SiH2]OC[C@@H]1CO1

Energy above the relaxed shape: 180 zJ

18
forces, positions
F -3.844 0.922 -4.498 42.5 6.2 -420.8
C 6.447 0.962 7.275 95.2 -13.2 -310.5
F -1.000 0.752 0.334 231.6 -11.9 -333.4
F -1.605 -1.714 -0.284 75.6 -133.8 -261.8
O 0.157 -0.191 -6.311 64.4 79.7 -213.8
Si 0.613 -2.791 3.248 59.8 70.7 -55.0
O -0.648 0.533 -1.407 -75.3 -13.1 -19.5
C -1.346 1.503 -0.507 -85.3 -111.2 79.2
C -3.352 -10.321 1.954 -56.1 -42.9 209.5
C -1.595 7.328 5.776 -98.6 85.2 229.7
O 3.281 3.746 -1.089 40.2 48.9 210.1
H 0.032 1.322 0.228 53.2 205.6 -10.7
H 0.023 0.584 -0.336 172.7 -12.5 -6.3
H 2.371 -2.257 -0.512 -14.5 -185.9 63.5
H 0.238 0.656 1.163 -183.1 -159.9 65.5
H 0.103 0.118 -0.801 -56.8 -109.5 297.7
H 0.217 -1.647 -3.231 -115.4 128.2 336.5
H -0.095 0.495 -0.999 -145.0 142.0 152.7

C=C[C@@H](N)CCO

Energy above the relaxed shape: 223 zJ

18
forces, positions
C 2.840 0.664 -2.692 -139.5 -224.0 -96.9
C 0.432 0.362 3.333 -129.1 -108.7 -31.4
C -5.997 -0.603 1.886 -12.5 -6.2 -33.3
N 3.305 -1.497 -6.570 -71.1 122.3 -78.4
C -6.743 -1.091 0.268 62.1 8.4 100.7
C -0.822 4.494 11.755 179.8 90.4 82.0
O 3.024 -0.332 0.829 138.3 226.4 72.1
H -0.078 -0.303 0.036 -225.0 -288.3 -88.3
H -2.028 -0.057 1.622 -58.2 -246.9 -173.4
H 0.444 0.317 -0.940 -204.5 -90.0 47.7
H 2.693 -0.452 -2.912 52.8 -45.3 -102.8
H -2.980 1.238 3.029 -134.9 160.7 -18.3
H 1.497 -0.081 3.560 -115.7 115.4 -175.9
H 1.122 -2.131 0.142 82.5 -89.0 135.8
H 2.688 0.328 -2.350 -16.2 40.8 182.2
H 3.551 -1.277 -4.360 245.4 52.0 16.2
H -0.910 -0.146 -4.131 231.8 89.8 191.4
H -2.035 0.568 -2.504 86.5 228.1 -5.4